Computed bond dissociation enthalpy by substituent (isolated molecules, 298.15 K, ±1.9 kJ/mol)

{"substituent": "H", "molecule": "N#Cc1ccccn1 (2-cyanopyridine)", "product": "N#Cc1[c]cccn1 + [H]", "bond_dissociation_enthalpy_kj_per_mol": 479.4}
{"substituent": "aminomethyl", "molecule": "N#Cc1cccc(CN)n1", "product": "N#Cc1[c]ccc(CN)n1 + [H]", "bond_dissociation_enthalpy_kj_per_mol": 480.5}
{"substituent": "isopropyl", "molecule": "CC(C)c1cccc(C#N)n1", "product": "CC(C)c1cc[c]c(C#N)n1 + [H]", "bond_dissociation_enthalpy_kj_per_mol": 480.5}
{"substituent": "benzyl", "molecule": "N#Cc1cccc(Cc2ccccc2)n1", "product": "N#Cc1[c]ccc(Cc2ccccc2)n1 + [H]", "bond_dissociation_enthalpy_kj_per_mol": 480.6}
{"substituent": "ethyl", "molecule": "CCc1cccc(C#N)n1", "product": "CCc1cc[c]c(C#N)n1 + [H]", "bond_dissociation_enthalpy_kj_per_mol": 480.7}
{"substituent": "tert-butyl", "molecule": "CC(C)(C)c1cccc(C#N)n1", "product": "CC(C)(C)c1cc[c]c(C#N)n1 + [H]", "bond_dissociation_enthalpy_kj_per_mol": 480.7}
{"substituent": "methoxycarbonyl", "molecule": "COC(=O)c1cccc(C#N)n1", "product": "COC(=O)c1cc[c]c(C#N)n1 + [H]", "bond_dissociation_enthalpy_kj_per_mol": 480.7}
{"substituent": "acetyl", "molecule": "CC(=O)c1cccc(C#N)n1", "product": "CC(=O)c1cc[c]c(C#N)n1 + [H]", "bond_dissociation_enthalpy_kj_per_mol": 481.1}
{"substituent": "ethynyl", "molecule": "C#Cc1cccc(C#N)n1", "product": "C#Cc1cc[c]c(C#N)n1 + [H]", "bond_dissociation_enthalpy_kj_per_mol": 481.4}
{"substituent": "formyl", "molecule": "N#Cc1cccc(C=O)n1", "product": "N#Cc1[c]ccc(C=O)n1 + [H]", "bond_dissociation_enthalpy_kj_per_mol": 481.4}
{"substituent": "vinyl", "molecule": "C=Cc1cccc(C#N)n1", "product": "C=Cc1cc[c]c(C#N)n1 + [H]", "bond_dissociation_enthalpy_kj_per_mol": 481.5}
{"substituent": "phenyl", "molecule": "N#Cc1cccc(-c2ccccc2)n1", "product": "N#Cc1[c]ccc(-c2ccccc2)n1 + [H]", "bond_dissociation_enthalpy_kj_per_mol": 481.5}
{"substituent": "cyclopropyl", "molecule": "N#Cc1cccc(C2CC2)n1", "product": "N#Cc1[c]ccc(C2CC2)n1 + [H]", "bond_dissociation_enthalpy_kj_per_mol": 481.7}
{"substituent": "carbamoyl", "molecule": "N#Cc1cccc(C(N)=O)n1", "product": "N#Cc1[c]ccc(C(N)=O)n1 + [H]", "bond_dissociation_enthalpy_kj_per_mol": 482.0}
{"substituent": "trifluoromethyl", "molecule": "N#Cc1cccc(C(F)(F)F)n1", "product": "N#Cc1[c]ccc(C(F)(F)F)n1 + [H]", "bond_dissociation_enthalpy_kj_per_mol": 482.5}
{"substituent": "methylsulfonyl", "molecule": "CS(=O)(=O)c1cccc(C#N)n1", "product": "CS(=O)(=O)c1cc[c]c(C#N)n1 + [H]", "bond_dissociation_enthalpy_kj_per_mol": 482.5}
{"substituent": "cyano", "molecule": "N#Cc1cccc(C#N)n1", "product": "N#Cc1[c]ccc(C#N)n1 + [H]", "bond_dissociation_enthalpy_kj_per_mol": 482.7}
{"substituent": "methylthio", "molecule": "CSc1cccc(C#N)n1", "product": "CSc1cc[c]c(C#N)n1 + [H]", "bond_dissociation_enthalpy_kj_per_mol": 483.0}
{"substituent": "hydroxymethyl", "molecule": "N#Cc1cccc(CO)n1", "product": "N#Cc1[c]ccc(CO)n1 + [H]", "bond_dissociation_enthalpy_kj_per_mol": 483.0}
{"substituent": "bromo", "molecule": "N#Cc1cccc(Br)n1", "product": "N#Cc1[c]ccc(Br)n1 + [H]", "bond_dissociation_enthalpy_kj_per_mol": 483.3}
{"substituent": "mercapto", "molecule": "N#Cc1cccc(S)n1", "product": "N#Cc1[c]ccc(S)n1 + [H]", "bond_dissociation_enthalpy_kj_per_mol": 483.4}
{"substituent": "carboxy", "molecule": "N#Cc1cccc(C(=O)O)n1", "product": "N#Cc1[c]ccc(C(=O)O)n1 + [H]", "bond_dissociation_enthalpy_kj_per_mol": 483.6}
{"substituent": "chloro", "molecule": "N#Cc1cccc(Cl)n1", "product": "N#Cc1[c]ccc(Cl)n1 + [H]", "bond_dissociation_enthalpy_kj_per_mol": 483.9}
{"substituent": "acetoxy", "molecule": "CC(=O)Oc1cccc(C#N)n1", "product": "CC(=O)Oc1cc[c]c(C#N)n1 + [H]", "bond_dissociation_enthalpy_kj_per_mol": 484.0}
{"substituent": "acetamido", "molecule": "CC(=O)Nc1cccc(C#N)n1", "product": "CC(=O)Nc1cc[c]c(C#N)n1 + [H]", "bond_dissociation_enthalpy_kj_per_mol": 484.2}
{"substituent": "nitro", "molecule": "N#Cc1cccc([N+](=O)[O-])n1", "product": "N#Cc1[c]ccc([N+](=O)[O-])n1 + [H]", "bond_dissociation_enthalpy_kj_per_mol": 484.4}
{"substituent": "dimethylamino", "molecule": "CN(C)c1cccc(C#N)n1", "product": "CN(C)c1cc[c]c(C#N)n1 + [H]", "bond_dissociation_enthalpy_kj_per_mol": 484.9}
{"substituent": "amino", "molecule": "N#Cc1cccc(N)n1", "product": "N#Cc1[c]ccc(N)n1 + [H]", "bond_dissociation_enthalpy_kj_per_mol": 485.0}
{"substituent": "methoxy", "molecule": "COc1cccc(C#N)n1", "product": "COc1cc[c]c(C#N)n1 + [H]", "bond_dissociation_enthalpy_kj_per_mol": 485.1}
{"substituent": "hydroxy", "molecule": "N#Cc1cccc(O)n1", "product": "N#Cc1[c]ccc(O)n1 + [H]", "bond_dissociation_enthalpy_kj_per_mol": 485.9}
{"substituent": "fluoro", "molecule": "N#Cc1cccc(F)n1", "product": "N#Cc1[c]ccc(F)n1 + [H]", "bond_dissociation_enthalpy_kj_per_mol": 485.9}

{"substituent": "H", "molecule": "Brc1ccccc1 (bromobenzene)", "product": "Brc1[c]cccc1 + [H]", "bond_dissociation_enthalpy_kj_per_mol": 477.1}
{"substituent": "methoxycarbonyl", "molecule": "COC(=O)c1cccc(Br)c1", "product": "COC(=O)c1cc[c]c(Br)c1 + [H]", "bond_dissociation_enthalpy_kj_per_mol": 477.7}
{"substituent": "carboxy", "molecule": "O=C(O)c1cccc(Br)c1", "product": "O=C(O)c1cc[c]c(Br)c1 + [H]", "bond_dissociation_enthalpy_kj_per_mol": 477.8}
{"substituent": "acetyl", "molecule": "CC(=O)c1cccc(Br)c1", "product": "CC(=O)c1cc[c]c(Br)c1 + [H]", "bond_dissociation_enthalpy_kj_per_mol": 477.8}
{"substituent": "formyl", "molecule": "O=Cc1cccc(Br)c1", "product": "O=Cc1cc[c]c(Br)c1 + [H]", "bond_dissociation_enthalpy_kj_per_mol": 477.8}
{"substituent": "aminomethyl", "molecule": "NCc1cccc(Br)c1", "product": "NCc1cc[c]c(Br)c1 + [H]", "bond_dissociation_enthalpy_kj_per_mol": 477.9}
{"substituent": "carbamoyl", "molecule": "NC(=O)c1cccc(Br)c1", "product": "NC(=O)c1cc[c]c(Br)c1 + [H]", "bond_dissociation_enthalpy_kj_per_mol": 478.0}
{"substituent": "hydroxymethyl", "molecule": "OCc1cccc(Br)c1", "product": "OCc1cc[c]c(Br)c1 + [H]", "bond_dissociation_enthalpy_kj_per_mol": 478.1}
{"substituent": "benzyl", "molecule": "Brc1cccc(Cc2ccccc2)c1", "product": "Brc1[c]ccc(Cc2ccccc2)c1 + [H]", "bond_dissociation_enthalpy_kj_per_mol": 478.2}
{"substituent": "isopropyl", "molecule": "CC(C)c1cccc(Br)c1", "product": "CC(C)c1cc[c]c(Br)c1 + [H]", "bond_dissociation_enthalpy_kj_per_mol": 478.2}
{"substituent": "ethyl", "molecule": "CCc1cccc(Br)c1", "product": "CCc1cc[c]c(Br)c1 + [H]", "bond_dissociation_enthalpy_kj_per_mol": 478.3}
{"substituent": "methyl", "molecule": "Cc1cccc(Br)c1", "product": "Cc1cc[c]c(Br)c1 + [H]", "bond_dissociation_enthalpy_kj_per_mol": 478.4}
{"substituent": "ethynyl", "molecule": "C#Cc1cccc(Br)c1", "product": "C#Cc1cc[c]c(Br)c1 + [H]", "bond_dissociation_enthalpy_kj_per_mol": 478.4}
{"substituent": "tert-butyl", "molecule": "CC(C)(C)c1cccc(Br)c1", "product": "CC(C)(C)c1cc[c]c(Br)c1 + [H]", "bond_dissociation_enthalpy_kj_per_mol": 478.4}
{"substituent": "methylsulfonyl", "molecule": "CS(=O)(=O)c1cccc(Br)c1", "product": "CS(=O)(=O)c1cc[c]c(Br)c1 + [H]", "bond_dissociation_enthalpy_kj_per_mol": 478.4}
{"substituent": "phenyl", "molecule": "Brc1cccc(-c2ccccc2)c1", "product": "Brc1[c]ccc(-c2ccccc2)c1 + [H]", "bond_dissociation_enthalpy_kj_per_mol": 478.5}
{"substituent": "vinyl", "molecule": "C=Cc1cccc(Br)c1", "product": "C=Cc1cc[c]c(Br)c1 + [H]", "bond_dissociation_enthalpy_kj_per_mol": 478.6}
{"substituent": "trifluoromethyl", "molecule": "FC(F)(F)c1cccc(Br)c1", "product": "FC(F)(F)c1cc[c]c(Br)c1 + [H]", "bond_dissociation_enthalpy_kj_per_mol": 478.8}
{"substituent": "cyclopropyl", "molecule": "Brc1cccc(C2CC2)c1", "product": "Brc1[c]ccc(C2CC2)c1 + [H]", "bond_dissociation_enthalpy_kj_per_mol": 478.9}
{"substituent": "cyano", "molecule": "N#Cc1cccc(Br)c1", "product": "N#Cc1cc[c]c(Br)c1 + [H]", "bond_dissociation_enthalpy_kj_per_mol": 478.9}
{"substituent": "acetoxy", "molecule": "CC(=O)Oc1cccc(Br)c1", "product": "CC(=O)Oc1cc[c]c(Br)c1 + [H]", "bond_dissociation_enthalpy_kj_per_mol": 479.7}
{"substituent": "nitro", "molecule": "O=[N+]([O-])c1cccc(Br)c1", "product": "O=[N+]([O-])c1cc[c]c(Br)c1 + [H]", "bond_dissociation_enthalpy_kj_per_mol": 479.7}
{"substituent": "bromo", "molecule": "Brc1cccc(Br)c1", "product": "Brc1[c]ccc(Br)c1 + [H]", "bond_dissociation_enthalpy_kj_per_mol": 479.9}
{"substituent": "chloro", "molecule": "Clc1cccc(Br)c1", "product": "Clc1cc[c]c(Br)c1 + [H]", "bond_dissociation_enthalpy_kj_per_mol": 480.1}
{"substituent": "mercapto", "molecule": "Sc1cccc(Br)c1", "product": "Sc1cc[c]c(Br)c1 + [H]", "bond_dissociation_enthalpy_kj_per_mol": 480.2}
{"substituent": "methylthio", "molecule": "CSc1cccc(Br)c1", "product": "CSc1cc[c]c(Br)c1 + [H]", "bond_dissociation_enthalpy_kj_per_mol": 480.2}
{"substituent": "acetamido", "molecule": "CC(=O)Nc1cccc(Br)c1", "product": "CC(=O)Nc1cc[c]c(Br)c1 + [H]", "bond_dissociation_enthalpy_kj_per_mol": 480.3}
{"substituent": "fluoro", "molecule": "Fc1cccc(Br)c1", "product": "Fc1cc[c]c(Br)c1 + [H]", "bond_dissociation_enthalpy_kj_per_mol": 481.2}
{"substituent": "methoxy", "molecule": "COc1cccc(Br)c1", "product": "COc1cc[c]c(Br)c1 + [H]", "bond_dissociation_enthalpy_kj_per_mol": 481.3}
{"substituent": "amino", "molecule": "Nc1cccc(Br)c1", "product": "Nc1cc[c]c(Br)c1 + [H]", "bond_dissociation_enthalpy_kj_per_mol": 481.4}
{"substituent": "hydroxy", "molecule": "Oc1cccc(Br)c1", "product": "Oc1cc[c]c(Br)c1 + [H]", "bond_dissociation_enthalpy_kj_per_mol": 481.5}
{"substituent": "dimethylamino", "molecule": "CN(C)c1cccc(Br)c1", "product": "CN(C)c1cc[c]c(Br)c1 + [H]", "bond_dissociation_enthalpy_kj_per_mol": 481.8}

{"substituent": "H", "molecule": "COCCOC(C)=O", "product": "CO[CH]COC(C)=O + [H]", "bond_dissociation_enthalpy_kj_per_mol": 392.7}
{"substituent": "ethyl", "molecule": "CCC(COC)OC(C)=O", "product": "CCC([CH]OC)OC(C)=O + [H]", "bond_dissociation_enthalpy_kj_per_mol": 395.6}
{"substituent": "trifluoromethyl", "molecule": "COCC(OC(C)=O)C(F)(F)F", "product": "CO[CH]C(OC(C)=O)C(F)(F)F + [H]", "bond_dissociation_enthalpy_kj_per_mol": 398.2}
{"substituent": "phenyl", "molecule": "COCC(OC(C)=O)c1ccccc1", "product": "CO[CH]C(OC(C)=O)c1ccccc1 + [H]", "bond_dissociation_enthalpy_kj_per_mol": 398.3}
{"substituent": "hydroxy", "molecule": "COCC(O)OC(C)=O", "product": "CO[CH]C(O)OC(C)=O + [H]", "bond_dissociation_enthalpy_kj_per_mol": 401.5}
{"substituent": "acetoxy", "molecule": "COCC(OC(C)=O)OC(C)=O", "product": "CO[CH]C(OC(C)=O)OC(C)=O + [H]", "bond_dissociation_enthalpy_kj_per_mol": 402.6}